# Geometry and vibrations of COC(=O)C/C=C/CF, C6H9FO2, calculated (gas phase, Å, at the energy minimum)

Vibrational wavenumbers, cm⁻¹: 27, 40, 78, 114, 149, 172, 235, 278, 302, 364, 484, 535, 585, 710, 788, 909, 958, 984, 995, 1029, 1040, 1122, 1152, 1186, 1204, 1221, 1241, 1268, 1323, 1336, 1386, 1423, 1458, 1480, 1497, 1509, 1516, 1735, 1800, 3043, 3058, 3067, 3106, 3114, 3150, 3160, 3169, 3182
Zero-point energy: 3.948 eV
Entropy at 298.15 K (vibrations below 60 cm^-1 counted as 60): 420.7 J/(mol K)
Rotational constants (GHz): 7.035, 0.510, 0.489

18
C6H9FO2
C 1.8418 0.2827 -3.1826
O 0.9355 0.8490 -2.2289
C 0.8745 0.1908 -1.0615
O 1.5136 -0.7997 -0.8193
C -0.0761 0.8763 -0.1111
C -0.2932 0.0942 1.1416
C -1.4939 -0.2280 1.6181
C -1.6747 -1.0187 2.8648
F -2.4122 -0.2844 3.7915
H 1.7979 0.9348 -4.0467
H 1.5316 -0.7251 -3.4451
H 2.8481 0.2508 -2.7741
H 0.3615 1.8521 0.1155
H -1.0131 1.0708 -0.6315
H 0.5954 -0.2227 1.6747
H -2.3944 0.0747 1.0956
H -0.7135 -1.2584 3.3168
H -2.2288 -1.9392 2.6820